## Tautomers (calculated, isolated molecules, 298.15 K, from a machine-learned potential, ±1.9 kJ/mol)

tautomer A	tautomer B	ΔH (A to B) (kJ/mol)	ΔG (A to B) (kJ/mol)
CSCNC(=O)C(N)CF	CSCNC(O)C(N)=CF	112	111
CSCNC(=O)C(N)CF	CSCNC(O)=C(N)CF	96	96
CSCNC(=O)C(N)CF	CSCNC(O)C(=N)CF	95	94
CSCNC(=O)C(N)CF	CSCN=C(O)C(N)CF	62	60
CSCNC(=O)C(N)CO	CSCNC(O)C(=N)CO	106	105
CSCNC(=O)C(N)CO	CSCN=C(O)C(N)CO	56	57
CSCNC(=O)C(N)CO	CSCNC(O)C(N)C=O	81	79
CSCNC(=O)C(N)CO	CSCNC(O)C(N)=CO	109	109
CSCNC(=O)C(N)Cc1ccccc1	CSCNC(O)C(N)=Cc1ccccc1	101	100
CSCNC(=O)C(N)Cc1ccccc1	CSCN=C(O)C(N)Cc1ccccc1	65	65
CSCNC(=O)C(N)Cc1ccccc1	CSCNC(O)C(=N)Cc1ccccc1	96	95
CSCNC(=O)C(N)Cc1ccccc1	CSCNC(O)=C(N)Cc1ccccc1	107	105
CSCNC(=O)C(N)Cl	CSCNC(O)=C(N)Cl	101	100
CSCNC(=O)C(N)Cl	CSCN=C(O)C(N)Cl	68	68
CSCNC(=O)C(N)Cl	CSCNC(O)C(=N)Cl	91	91
CSCNC(=O)C(N)F	CSCNC(O)C(=N)F	82	85
CSCNC(=O)C(N)F	CSCN=C(O)C(N)F	51	53
CSCNC(=O)C(N)F	CSCNC(O)=C(N)F	116	118
CSCNC(=O)C(N)N	CSCNC(O)C(=N)N	58	57
CSCNC(=O)C(N)N	CSCN=C(O)C(N)N	66	64
CSCNC(=O)C(N)N	CSCNC(O)=C(N)N	112	110
CSCNC(=O)C(N)N(C)C	CSCNC(O)C(=N)N(C)C	66	65
CSCNC(=O)C(N)N(C)C	CSCNC(O)=C(N)N(C)C	111	110
CSCNC(=O)C(N)N(C)C	CSCN=C(O)C(N)N(C)C	55	56
CSCNC(=O)C(N)NC(C)=O	CSCNC(O)=C(N)NC(C)=O	97	100
CSCNC(=O)C(N)NC(C)=O	C=C(O)NC(N)=C(O)NCSC	217	221
CSCNC(=O)C(N)NC(C)=O	C=C(O)NC(N)C(=O)NCSC	105	108
CSCNC(=O)C(N)NC(C)=O	CSCN=C(O)C(N)NC(C)=O	55	56
CSCNC(=O)C(N)O	CSCN=C(O)C(N)O	59	59
CSCNC(=O)C(N)O	CSCNC(O)C(N)=O	10	9
CSCNC(=O)C(N)O	CSCNC(O)C(=N)O	62	63
CSCNC(=O)C(N)O	CSCNC(O)=C(N)O	118	118
CSCNC(=O)C(N)S	CSCNC(O)=C(N)S	86	85
CSCNC(=O)C(N)S	CSCN=C(O)C(N)S	59	59
CSCNC(=O)C(N)S	CSCNC(O)C(N)=S	41	42
CSCNC(=O)C(N)S	CSCNC(O)C(=N)S	81	82
CSCNC(=O)C(N)S(C)(=O)=O	CSCNC(O)=C(N)S(C)(=O)=O	62	64
CSCNC(=O)C(N)S(C)(=O)=O	CSCNC(O)C(=N)S(C)(=O)=O	127	124
CSCNC(=O)C(N)S(C)(=O)=O	CSCN=C(O)C(N)S(C)(=O)=O	61	62
CSCNC(=O)C(N)SC	CSCN=C(O)C(N)SC	57	59
CSCNC(=O)C(N)SC	CSCNC(O)C(=N)SC	87	85
CSCNC(=O)C(N)SC	CSCNC(O)=C(N)SC	77	77